Computed bond dissociation enthalpies (isolated molecules, 298.15 K, some bonds left out, machine-learned potential, ±0.5 kcal/mol)

CN(C)C(=O)C=CC(O)[Si](C)(C)C:

{"bond": "C-Si", "radicals_formed": "CN(C)C(=O)C=C[CH]O + C[Si](C)C", "bond_dissociation_enthalpy_kcal_per_mol": 59.0}
{"bond": "C-H", "radicals_formed": "CN(C)C(=O)C=C[C](O)[Si](C)(C)C + [H] (hydrogen atom)", "bond_dissociation_enthalpy_kcal_per_mol": 68.7}
{"bond": "C-O", "radicals_formed": "CN(C)C(=O)C=C[CH][Si](C)(C)C + [OH] (hydroxyl radical)", "bond_dissociation_enthalpy_kcal_per_mol": 78.1}
{"bond": "C-N", "radicals_formed": "[CH3] (methyl radical) + C[N]C(=O)C=CC(O)[Si](C)(C)C", "bond_dissociation_enthalpy_kcal_per_mol": 87.8}
{"bond": "C-N", "radicals_formed": "C[N]C + C[Si](C)(C)C(O)C=C[C]=O", "bond_dissociation_enthalpy_kcal_per_mol": 90.7}
{"bond": "C-H", "radicals_formed": "[CH2]N(C)C(=O)C=CC(O)[Si](C)(C)C + [H] (hydrogen atom)", "bond_dissociation_enthalpy_kcal_per_mol": 92.1}
{"bond": "C-Si", "radicals_formed": "CN(C)C(=O)C=CC(O)[Si](C)C + [CH3] (methyl radical)", "bond_dissociation_enthalpy_kcal_per_mol": 93.0}
{"bond": "O-H", "radicals_formed": "CN(C)C(=O)C=CC([O])[Si](C)(C)C + [H] (hydrogen atom)", "bond_dissociation_enthalpy_kcal_per_mol": 94.0}
{"bond": "C-C", "radicals_formed": "[CH]=CC(=O)N(C)C + C[Si](C)(C)[CH]O", "bond_dissociation_enthalpy_kcal_per_mol": 97.6}
{"bond": "C-C", "radicals_formed": "CN(C)[C]=O + [CH]=CC(O)[Si](C)(C)C", "bond_dissociation_enthalpy_kcal_per_mol": 99.0}
{"bond": "C-H", "radicals_formed": "[CH2][Si](C)(C)C(O)C=CC(=O)N(C)C + [H] (hydrogen atom)", "bond_dissociation_enthalpy_kcal_per_mol": 101.4}
{"bond": "C-H", "radicals_formed": "CN(C)C(=O)C=[C]C(O)[Si](C)(C)C + [H] (hydrogen atom)", "bond_dissociation_enthalpy_kcal_per_mol": 105.3}
{"bond": "C-H", "radicals_formed": "CN(C)C(=O)[C]=CC(O)[Si](C)(C)C + [H] (hydrogen atom)", "bond_dissociation_enthalpy_kcal_per_mol": 105.4}

N#Cc1ccc(S)s1:

{"bond": "S-H", "radicals_formed": "N#Cc1ccc([S])s1 + [H] (hydrogen atom)", "bond_dissociation_enthalpy_kcal_per_mol": 75.6}
{"bond": "C-S", "radicals_formed": "N#Cc1cc[c]s1 + [SH] (sulfanyl radical)", "bond_dissociation_enthalpy_kcal_per_mol": 91.6}
{"bond": "C-H", "radicals_formed": "N#Cc1[c]cc(S)s1 + [H] (hydrogen atom)", "bond_dissociation_enthalpy_kcal_per_mol": 116.9}
{"bond": "C-H", "radicals_formed": "N#Cc1c[c]c(S)s1 + [H] (hydrogen atom)", "bond_dissociation_enthalpy_kcal_per_mol": 117.1}
{"bond": "C-C", "radicals_formed": "[C]#N + Sc1cc[c]s1", "bond_dissociation_enthalpy_kcal_per_mol": 135.8}

CC(=O)NCSCC(C)C:

{"bond": "C-S", "radicals_formed": "[CH2]NC(C)=O + CC(C)C[S]", "bond_dissociation_enthalpy_kcal_per_mol": 68.9}
{"bond": "C-S", "radicals_formed": "CC(=O)NC[S] + [CH2]C(C)C", "bond_dissociation_enthalpy_kcal_per_mol": 76.7}
{"bond": "C-C", "radicals_formed": "[CH2]SCNC(C)=O + C[CH]C (isopropyl radical)", "bond_dissociation_enthalpy_kcal_per_mol": 82.3}
{"bond": "C-C", "radicals_formed": "[CH3] (methyl radical) + CC(C)CSCN[C]=O", "bond_dissociation_enthalpy_kcal_per_mol": 88.7}
{"bond": "C-N", "radicals_formed": "CC([NH])=O + [CH2]SCC(C)C", "bond_dissociation_enthalpy_kcal_per_mol": 89.7}
{"bond": "C-H", "radicals_formed": "CC(=O)N[CH]SCC(C)C + [H] (hydrogen atom)", "bond_dissociation_enthalpy_kcal_per_mol": 91.9}
{"bond": "C-H", "radicals_formed": "C[C](C)CSCNC(C)=O + [H] (hydrogen atom)", "bond_dissociation_enthalpy_kcal_per_mol": 95.8}
{"bond": "C-N", "radicals_formed": "C[C]=O (acetyl radical) + CC(C)CSC[NH]", "bond_dissociation_enthalpy_kcal_per_mol": 97.3}
{"bond": "C-H", "radicals_formed": "[CH2]C(=O)NCSCC(C)C + [H] (hydrogen atom)", "bond_dissociation_enthalpy_kcal_per_mol": 98.4}
{"bond": "C-H", "radicals_formed": "[CH2]C(C)CSCNC(C)=O + [H] (hydrogen atom)", "bond_dissociation_enthalpy_kcal_per_mol": 101.7}
{"bond": "N-H", "radicals_formed": "CC(=O)[N]CSCC(C)C + [H] (hydrogen atom)", "bond_dissociation_enthalpy_kcal_per_mol": 107.5}

CC(=O)c1ncc(C)cn1:

{"bond": "C-C", "radicals_formed": "[CH3] (methyl radical) + Cc1cnc([C]=O)nc1", "bond_dissociation_enthalpy_kcal_per_mol": 86.5}
{"bond": "C-H", "radicals_formed": "[CH2]c1cnc(C(C)=O)nc1 + [H] (hydrogen atom)", "bond_dissociation_enthalpy_kcal_per_mol": 89.7}
{"bond": "C-C", "radicals_formed": "C[C]=O (acetyl radical) + Cc1cn[c]nc1", "bond_dissociation_enthalpy_kcal_per_mol": 91.4}
{"bond": "C-H", "radicals_formed": "[CH2]C(=O)c1ncc(C)cn1 + [H] (hydrogen atom)", "bond_dissociation_enthalpy_kcal_per_mol": 95.5}
{"bond": "C-H", "radicals_formed": "CC(=O)c1n[c]c(C)cn1 + [H] (hydrogen atom)", "bond_dissociation_enthalpy_kcal_per_mol": 105.7}
{"bond": "C-C", "radicals_formed": "CC(=O)c1nc[c]cn1 + [CH3] (methyl radical)", "bond_dissociation_enthalpy_kcal_per_mol": 106.0}

COC(=O)c1cc(C=O)n[nH]1:

{"bond": "C-O", "radicals_formed": "[CH3] (methyl radical) + [O]C(=O)c1cc(C=O)n[nH]1", "bond_dissociation_enthalpy_kcal_per_mol": 91.5}
{"bond": "C-H", "radicals_formed": "COC(=O)c1cc([C]=O)n[nH]1 + [H] (hydrogen atom)", "bond_dissociation_enthalpy_kcal_per_mol": 92.4}
{"bond": "C-H", "radicals_formed": "[CH2]OC(=O)c1cc(C=O)n[nH]1 + [H] (hydrogen atom)", "bond_dissociation_enthalpy_kcal_per_mol": 99.8}
{"bond": "C-O", "radicals_formed": "C[O] (methoxy radical) + O=[C]c1cc(C=O)n[nH]1", "bond_dissociation_enthalpy_kcal_per_mol": 102.6}
{"bond": "C-C", "radicals_formed": "COC(=O)c1c[c]n[nH]1 + [CH]=O (formyl radical)", "bond_dissociation_enthalpy_kcal_per_mol": 104.0}
{"bond": "N-H", "radicals_formed": "COC(=O)C1=CC(C=O)=N[N]1 + [H] (hydrogen atom)", "bond_dissociation_enthalpy_kcal_per_mol": 114.7}
{"bond": "C-C", "radicals_formed": "CO[C]=O + O=Cc1c[c][nH]n1", "bond_dissociation_enthalpy_kcal_per_mol": 114.9}
{"bond": "C-H", "radicals_formed": "COC(=O)c1[c]c(C=O)n[nH]1 + [H] (hydrogen atom)", "bond_dissociation_enthalpy_kcal_per_mol": 122.9}

OCc1ccc(F)s1:

{"bond": "C-O", "radicals_formed": "[OH] (hydroxyl radical) + [CH2]c1ccc(F)s1", "bond_dissociation_enthalpy_kcal_per_mol": 78.6}
{"bond": "C-H", "radicals_formed": "O[CH]c1ccc(F)s1 + [H] (hydrogen atom)", "bond_dissociation_enthalpy_kcal_per_mol": 82.6}
{"bond": "C-C", "radicals_formed": "[CH2]O + Fc1cc[c]s1", "bond_dissociation_enthalpy_kcal_per_mol": 104.7}
{"bond": "O-H", "radicals_formed": "[O]Cc1ccc(F)s1 + [H] (hydrogen atom)", "bond_dissociation_enthalpy_kcal_per_mol": 106.5}
{"bond": "C-H", "radicals_formed": "OCc1[c]cc(F)s1 + [H] (hydrogen atom)", "bond_dissociation_enthalpy_kcal_per_mol": 115.4}
{"bond": "C-H", "radicals_formed": "OCc1c[c]c(F)s1 + [H] (hydrogen atom)", "bond_dissociation_enthalpy_kcal_per_mol": 117.8}
{"bond": "C-F", "radicals_formed": "OCc1cc[c]s1 + [F] (fluorine atom)", "bond_dissociation_enthalpy_kcal_per_mol": 124.0}

CC(=O)Oc1ncc(C)cn1:

{"bond": "C-O", "radicals_formed": "C[C]=O (acetyl radical) + Cc1cnc([O])nc1", "bond_dissociation_enthalpy_kcal_per_mol": 84.7}
{"bond": "C-H", "radicals_formed": "[CH2]c1cnc(OC(C)=O)nc1 + [H] (hydrogen atom)", "bond_dissociation_enthalpy_kcal_per_mol": 90.8}
{"bond": "C-C", "radicals_formed": "[CH3] (methyl radical) + Cc1cnc(O[C]=O)nc1", "bond_dissociation_enthalpy_kcal_per_mol": 93.1}
{"bond": "C-H", "radicals_formed": "[CH2]C(=O)Oc1ncc(C)cn1 + [H] (hydrogen atom)", "bond_dissociation_enthalpy_kcal_per_mol": 98.8}
{"bond": "C-O", "radicals_formed": "CC([O])=O + Cc1cn[c]nc1", "bond_dissociation_enthalpy_kcal_per_mol": 101.1}
{"bond": "C-C", "radicals_formed": "CC(=O)Oc1nc[c]cn1 + [CH3] (methyl radical)", "bond_dissociation_enthalpy_kcal_per_mol": 106.5}
{"bond": "C-H", "radicals_formed": "CC(=O)Oc1n[c]c(C)cn1 + [H] (hydrogen atom)", "bond_dissociation_enthalpy_kcal_per_mol": 107.1}

NCCCc1ccncc1:

{"bond": "C-C", "radicals_formed": "[CH2]CN + [CH2]c1ccncc1", "bond_dissociation_enthalpy_kcal_per_mol": 79.3}
{"bond": "C-C", "radicals_formed": "[CH2]N + [CH2]Cc1ccncc1", "bond_dissociation_enthalpy_kcal_per_mol": 83.4}
{"bond": "C-N", "radicals_formed": "[NH2] (amino radical) + [CH2]CCc1ccncc1", "bond_dissociation_enthalpy_kcal_per_mol": 86.3}
{"bond": "C-H", "radicals_formed": "NCC[CH]c1ccncc1 + [H] (hydrogen atom)", "bond_dissociation_enthalpy_kcal_per_mol": 88.9}
{"bond": "C-H", "radicals_formed": "N[CH]CCc1ccncc1 + [H] (hydrogen atom)", "bond_dissociation_enthalpy_kcal_per_mol": 92.1}
{"bond": "N-H", "radicals_formed": "[NH]CCCc1ccncc1 + [H] (hydrogen atom)", "bond_dissociation_enthalpy_kcal_per_mol": 99.5}
{"bond": "C-H", "radicals_formed": "NC[CH]Cc1ccncc1 + [H] (hydrogen atom)", "bond_dissociation_enthalpy_kcal_per_mol": 99.5}
{"bond": "C-C", "radicals_formed": "[CH2]CCN + [c]1ccncc1", "bond_dissociation_enthalpy_kcal_per_mol": 103.5}
{"bond": "C-H", "radicals_formed": "NCCCc1c[c]ncc1 + [H] (hydrogen atom)", "bond_dissociation_enthalpy_kcal_per_mol": 107.1}
{"bond": "C-H", "radicals_formed": "NCCCc1[c]cncc1 + [H] (hydrogen atom)", "bond_dissociation_enthalpy_kcal_per_mol": 112.9}